# Reaction energies, computed (isolated molecules, 298.15 K, machine-learned potential, ±4 kJ/mol)

reaction	type	reaction enthalpy (kJ/mol)	ΔG (kJ/mol)	log10 K
CN=C(CC(C)C)c1ccc(C(F)(F)F)cc1 + ClCl ⇌ CN=C(c1ccc(C(F)(F)F)cc1)C(Cl)C(C)C + Cl	chlorination of a saturated carbon	-119	-116	20.3
CN=C(CC(C)C)c1ccc(C(F)(F)F)cc1 + ClCl ⇌ CN=C(CC(C)(C)Cl)c1ccc(C(F)(F)F)cc1 + Cl	chlorination of a saturated carbon	-131	-125	21.8
CS(=O)(=O)c1cc(C(F)(F)F)cc(CO)n1 + O[N+](=O)[O-] ⇌ CS(=O)(=O)c1cc(C(F)(F)F)c([N+](=O)[O-])c(CO)n1 + O	nitration of the aromatic ring with nitric acid	-73	-65	11.3
CS(=O)(=O)c1cc(C(F)(F)F)cc(CO)n1 + ClCl ⇌ CS(=O)(=O)c1cc(C(F)(F)F)c(Cl)c(CO)n1 + Cl	chlorination of the aromatic ring	-106	-102	17.8
C[Si](C)(C)C1CCC(C2CC2)C1 + ClCl ⇌ C[Si](C)(C)C1CC(C2CC2)CC1Cl + Cl	chlorination of a saturated carbon	-137	-133	23.2
C[Si](C)(C)C1CCC(C2CC2)C1 + ClCl ⇌ C[Si](C)(C)C1CCC(C2CC2Cl)C1 + Cl	chlorination of a saturated carbon	-120	-117	20.5